Geometry of COC(=O)[C@]1(N)OCCN1C#N, C6H9N3O3 (calculated, gas phase, Å, at the energy minimum)

21
COC(=O)[C@]1(N)OCCN1C#N
N 2.000 -2.532 -0.333
H -0.889 -1.704 1.279
N 0.372 0.211 -2.404
H -1.920 0.372 1.070
O 1.334 1.969 -0.585
C -2.034 -0.219 0.162
C -0.118 0.093 -1.097
H 1.064 2.446 1.976
H 2.482 1.414 1.708
C 1.006 -1.950 -0.487
H -1.835 -2.395 -0.059
C 0.737 1.005 -0.190
O 0.676 0.611 1.084
H -0.288 -0.146 -3.078
O -1.475 0.474 -0.951
H -3.089 -0.367 -0.048
N -0.151 -1.306 -0.668
H 0.652 1.158 -2.609
C 1.434 1.425 1.993
C -1.254 -1.536 0.267
H 1.295 0.976 2.968

Rotational constants (GHz): 1.131, 0.938, 0.839